# Bond dissociation enthalpy by substituent (computed, isolated molecules, 298.15 K, ±0.5 kcal/mol)

{"substituent": "acetamido", "molecule": "COCNC(=O)CNC(C)=O", "product": "[CH2]OC + CC(=O)NCC([NH])=O", "bond_dissociation_enthalpy_kcal_per_mol": 98.0}
{"substituent": "4-methylphenyl", "molecule": "COCNC(=O)Cc1ccc(C)cc1", "product": "[CH2]OC + Cc1ccc(CC([NH])=O)cc1", "bond_dissociation_enthalpy_kcal_per_mol": 97.4}
{"substituent": "mercapto", "molecule": "COCNC(=O)CS", "product": "[CH2]OC + [NH]C(=O)CS", "bond_dissociation_enthalpy_kcal_per_mol": 97.7}
{"substituent": "ethyl", "molecule": "CCCC(=O)NCOC", "product": "CCCC([NH])=O + [CH2]OC", "bond_dissociation_enthalpy_kcal_per_mol": 96.2}
{"substituent": "chloro", "molecule": "COCNC(=O)CCl", "product": "[CH2]OC + [NH]C(=O)CCl", "bond_dissociation_enthalpy_kcal_per_mol": 99.1}
{"substituent": "methyl", "molecule": "CCC(=O)NCOC", "product": "CCC([NH])=O + [CH2]OC", "bond_dissociation_enthalpy_kcal_per_mol": 95.8}
{"substituent": "aminomethyl", "molecule": "COCNC(=O)CCN", "product": "[CH2]OC + [NH]C(=O)CCN", "bond_dissociation_enthalpy_kcal_per_mol": 97.2}
{"substituent": "nitroamino", "molecule": "COCNC(=O)CN[N+](=O)[O-]", "product": "[CH2]OC + [NH]C(=O)CN[N+](=O)[O-]", "bond_dissociation_enthalpy_kcal_per_mol": 98.5}
{"substituent": "tert-butyl", "molecule": "COCNC(=O)CC(C)(C)C", "product": "[CH2]OC + CC(C)(C)CC([NH])=O", "bond_dissociation_enthalpy_kcal_per_mol": 96.0}
{"substituent": "amino", "molecule": "COCNC(=O)CN", "product": "[CH2]OC + [NH]C(=O)CN", "bond_dissociation_enthalpy_kcal_per_mol": 97.7}
{"substituent": "acetyl", "molecule": "COCNC(=O)CC(C)=O", "product": "[CH2]OC + CC(=O)CC([NH])=O", "bond_dissociation_enthalpy_kcal_per_mol": 98.0}
{"substituent": "methylperoxy", "molecule": "COCNC(=O)COOC", "product": "[CH2]OC + COOCC([NH])=O", "bond_dissociation_enthalpy_kcal_per_mol": 99.8}
{"substituent": "carbamoyl", "molecule": "COCNC(=O)CC(N)=O", "product": "[CH2]OC + [NH]C(=O)CC(N)=O", "bond_dissociation_enthalpy_kcal_per_mol": 98.4}
{"substituent": "dimethylamino", "molecule": "COCNC(=O)CN(C)C", "product": "[CH2]OC + CN(C)CC([NH])=O", "bond_dissociation_enthalpy_kcal_per_mol": 100.1}
{"substituent": "hydroxymethyl", "molecule": "COCNC(=O)CCO", "product": "[CH2]OC + [NH]C(=O)CCO", "bond_dissociation_enthalpy_kcal_per_mol": 97.4}
{"substituent": "cyano", "molecule": "COCNC(=O)CC#N", "product": "[CH2]OC + N#CCC([NH])=O", "bond_dissociation_enthalpy_kcal_per_mol": 99.2}
{"substituent": "formyl", "molecule": "COCNC(=O)CC=O", "product": "[CH2]OC + [NH]C(=O)CC=O", "bond_dissociation_enthalpy_kcal_per_mol": 98.0}
{"substituent": "vinyl", "molecule": "C=CCC(=O)NCOC", "product": "C=CCC([NH])=O + [CH2]OC", "bond_dissociation_enthalpy_kcal_per_mol": 97.7}
{"substituent": "methoxycarbonyl", "molecule": "COCNC(=O)CC(=O)OC", "product": "[CH2]OC + COC(=O)CC([NH])=O", "bond_dissociation_enthalpy_kcal_per_mol": 98.5}
{"substituent": "benzyl", "molecule": "COCNC(=O)CCc1ccccc1", "product": "[CH2]OC + [NH]C(=O)CCc1ccccc1", "bond_dissociation_enthalpy_kcal_per_mol": 96.8}

{"substituent": "methyl", "molecule": "CCCc1cccc(C(=O)O)c1", "product": "CCCc1[c]ccc(C(=O)O)c1 + [H]", "bond_dissociation_enthalpy_kcal_per_mol": 112.6}
{"substituent": "methoxycarbonyl", "molecule": "COC(=O)CCc1cccc(C(=O)O)c1", "product": "COC(=O)CCc1[c]ccc(C(=O)O)c1 + [H]", "bond_dissociation_enthalpy_kcal_per_mol": 112.9}
{"substituent": "methylsulfonyl", "molecule": "CS(=O)(=O)CCc1cccc(C(=O)O)c1", "product": "CS(=O)(=O)CCc1[c]ccc(C(=O)O)c1 + [H]", "bond_dissociation_enthalpy_kcal_per_mol": 113.4}
{"substituent": "carboxy", "molecule": "O=C(O)CCc1cccc(C(=O)O)c1", "product": "O=C(O)CCc1[c]ccc(C(=O)O)c1 + [H]", "bond_dissociation_enthalpy_kcal_per_mol": 112.9}
{"substituent": "trifluoromethyl", "molecule": "O=C(O)c1cccc(CCC(F)(F)F)c1", "product": "O=C(O)c1cc[c]c(CCC(F)(F)F)c1 + [H]", "bond_dissociation_enthalpy_kcal_per_mol": 112.9}
{"substituent": "methylthio", "molecule": "CSCCc1cccc(C(=O)O)c1", "product": "CSCCc1[c]ccc(C(=O)O)c1 + [H]", "bond_dissociation_enthalpy_kcal_per_mol": 112.8}
{"substituent": "chloro", "molecule": "O=C(O)c1cccc(CCCl)c1", "product": "O=C(O)c1cc[c]c(CCCl)c1 + [H]", "bond_dissociation_enthalpy_kcal_per_mol": 112.9}
{"substituent": "cyano", "molecule": "N#CCCc1cccc(C(=O)O)c1", "product": "N#CCCc1[c]ccc(C(=O)O)c1 + [H]", "bond_dissociation_enthalpy_kcal_per_mol": 113.1}
{"substituent": "vinyl", "molecule": "C=CCCc1cccc(C(=O)O)c1", "product": "C=CCCc1[c]ccc(C(=O)O)c1 + [H]", "bond_dissociation_enthalpy_kcal_per_mol": 112.6}
{"substituent": "benzyl", "molecule": "O=C(O)c1cccc(CCCc2ccccc2)c1", "product": "O=C(O)c1cc[c]c(CCCc2ccccc2)c1 + [H]", "bond_dissociation_enthalpy_kcal_per_mol": 112.4}
{"substituent": "carbamoyl", "molecule": "NC(=O)CCc1cccc(C(=O)O)c1", "product": "NC(=O)CCc1[c]ccc(C(=O)O)c1 + [H]", "bond_dissociation_enthalpy_kcal_per_mol": 113.0}
{"substituent": "phenyl", "molecule": "O=C(O)c1cccc(CCc2ccccc2)c1", "product": "O=C(O)c1cc[c]c(CCc2ccccc2)c1 + [H]", "bond_dissociation_enthalpy_kcal_per_mol": 112.6}
{"substituent": "methoxy", "molecule": "COCCc1cccc(C(=O)O)c1", "product": "COCCc1[c]ccc(C(=O)O)c1 + [H]", "bond_dissociation_enthalpy_kcal_per_mol": 112.8}
{"substituent": "H", "molecule": "CCc1cccc(C(=O)O)c1", "product": "CCc1[c]ccc(C(=O)O)c1 + [H]", "bond_dissociation_enthalpy_kcal_per_mol": 112.6}
{"substituent": "hydroxymethyl", "molecule": "O=C(O)c1cccc(CCCO)c1", "product": "O=C(O)c1cc[c]c(CCCO)c1 + [H]", "bond_dissociation_enthalpy_kcal_per_mol": 112.5}
{"substituent": "amino", "molecule": "NCCc1cccc(C(=O)O)c1", "product": "NCCc1[c]ccc(C(=O)O)c1 + [H]", "bond_dissociation_enthalpy_kcal_per_mol": 112.8}
{"substituent": "bromo", "molecule": "O=C(O)c1cccc(CCBr)c1", "product": "O=C(O)c1cc[c]c(CCBr)c1 + [H]", "bond_dissociation_enthalpy_kcal_per_mol": 112.9}
{"substituent": "formyl", "molecule": "O=CCCc1cccc(C(=O)O)c1", "product": "O=CCCc1[c]ccc(C(=O)O)c1 + [H]", "bond_dissociation_enthalpy_kcal_per_mol": 112.9}
{"substituent": "isopropyl", "molecule": "CC(C)CCc1cccc(C(=O)O)c1", "product": "CC(C)CCc1[c]ccc(C(=O)O)c1 + [H]", "bond_dissociation_enthalpy_kcal_per_mol": 112.5}
{"substituent": "hydroxy", "molecule": "O=C(O)c1cccc(CCO)c1", "product": "O=C(O)c1cc[c]c(CCO)c1 + [H]", "bond_dissociation_enthalpy_kcal_per_mol": 112.9}

{"substituent": "isopropyl", "molecule": "CC(C)CCCCC(C)C", "product": "[CH2]CC(C)C + [CH2]CC(C)C", "bond_dissociation_enthalpy_kcal_per_mol": 88.5}
{"substituent": "hydroxy", "molecule": "CC(C)CCCCO", "product": "[CH2]CC(C)C + [CH2]CO", "bond_dissociation_enthalpy_kcal_per_mol": 88.9}
{"substituent": "carbamoyl", "molecule": "CC(C)CCCCC(N)=O", "product": "[CH2]CC(C)C + [CH2]CC(N)=O", "bond_dissociation_enthalpy_kcal_per_mol": 89.4}
{"substituent": "benzyl", "molecule": "CC(C)CCCCCc1ccccc1", "product": "[CH2]CC(C)C + [CH2]CCc1ccccc1", "bond_dissociation_enthalpy_kcal_per_mol": 88.8}
{"substituent": "dimethylamino", "molecule": "CC(C)CCCCN(C)C", "product": "[CH2]CC(C)C + [CH2]CN(C)C", "bond_dissociation_enthalpy_kcal_per_mol": 88.2}
{"substituent": "tert-butyl", "molecule": "CC(C)CCCCC(C)(C)C", "product": "[CH2]CC(C)C + [CH2]CC(C)(C)C", "bond_dissociation_enthalpy_kcal_per_mol": 88.1}
{"substituent": "mercapto", "molecule": "CC(C)CCCCS", "product": "[CH2]CC(C)C + [CH2]CS", "bond_dissociation_enthalpy_kcal_per_mol": 88.0}
{"substituent": "carboxy", "molecule": "CC(C)CCCCC(=O)O", "product": "[CH2]CC(C)C + [CH2]CC(=O)O", "bond_dissociation_enthalpy_kcal_per_mol": 89.2}
{"substituent": "bromo", "molecule": "CC(C)CCCCBr", "product": "[CH2]CC(C)C + [CH2]CBr", "bond_dissociation_enthalpy_kcal_per_mol": 87.1}
{"substituent": "methyl", "molecule": "CCCCCC(C)C", "product": "[CH2]CC + [CH2]CC(C)C", "bond_dissociation_enthalpy_kcal_per_mol": 88.6}
{"substituent": "phenyl", "molecule": "CC(C)CCCCc1ccccc1", "product": "[CH2]CC(C)C + [CH2]Cc1ccccc1", "bond_dissociation_enthalpy_kcal_per_mol": 89.3}
{"substituent": "hydroxymethyl", "molecule": "CC(C)CCCCCO", "product": "[CH2]CC(C)C + [CH2]CCO", "bond_dissociation_enthalpy_kcal_per_mol": 88.6}
{"substituent": "methoxy", "molecule": "COCCCCC(C)C", "product": "[CH2]COC + [CH2]CC(C)C", "bond_dissociation_enthalpy_kcal_per_mol": 89.6}
{"substituent": "ethynyl", "molecule": "C#CCCCCC(C)C", "product": "C#CC[CH2] + [CH2]CC(C)C", "bond_dissociation_enthalpy_kcal_per_mol": 89.9}
{"substituent": "acetoxy", "molecule": "CC(=O)OCCCCC(C)C", "product": "[CH2]COC(C)=O + [CH2]CC(C)C", "bond_dissociation_enthalpy_kcal_per_mol": 90.1}
{"substituent": "nitrooxy", "molecule": "CC(C)CCCCO[N+](=O)[O-]", "product": "[CH2]CC(C)C + [CH2]CO[N+](=O)[O-]", "bond_dissociation_enthalpy_kcal_per_mol": 90.2}
{"substituent": "vinyl", "molecule": "C=CCCCCC(C)C", "product": "[CH2]CC=C + [CH2]CC(C)C", "bond_dissociation_enthalpy_kcal_per_mol": 89.0}
{"substituent": "acetamido", "molecule": "CC(=O)NCCCCC(C)C", "product": "[CH2]CNC(C)=O + [CH2]CC(C)C", "bond_dissociation_enthalpy_kcal_per_mol": 89.4}
{"substituent": "formyl", "molecule": "CC(C)CCCCC=O", "product": "[CH2]CC(C)C + [CH2]CC=O", "bond_dissociation_enthalpy_kcal_per_mol": 88.7}
{"substituent": "cyano", "molecule": "CC(C)CCCCC#N", "product": "[CH2]CC(C)C + [CH2]CC#N", "bond_dissociation_enthalpy_kcal_per_mol": 90.6}